## Enthalpies of isomers (calculated, isolated molecules, 298.15 K, machine-learned potential, ±0.4 kcal/mol)

### C7H13NO3

isomer: enthalpy above the lowest of these (kcal/mol)
COC(=O)C[C@H](C)NC(C)=O: 0.0
CC(C)(C)C/C(=N\O)C(=O)O: 37.4
COCC/C(CC(C)=O)=N/O: 65.5

### C11H11FO3

COC(=O)/C=C(\O)Cc1ccc(F)cc1: 0.0
COC(=O)/C=C(/O)Cc1ccc(F)cc1: 8.0